Bonds broken and formed, calculated (gas phase, 298.15 K, bond dissociation enthalpies in kcal/mol, machine-learned potential, ±0.7 kcal/mol):

COc1ccc(C(CCC(=O)O)(OC)OC)cc1 + ClCl (chlorine) -> Cl (hydrogen chloride) + COc1ccc(C(CCC(=O)O)(OC)OC)cc1Cl; broken H-C in COc1ccc(C(CCC(=O)O)(OC)OC)cc1 112.8, Cl-Cl in ClCl (chlorine) 57.8; formed H-Cl in Cl (hydrogen chloride) 103.0, C-Cl in COc1ccc(C(CCC(=O)O)(OC)OC)cc1Cl 93.8; ΔH 170.6 - 196.8 = -26.2 kcal/mol